**Calculated reaction enthalpies from bond strengths (gas phase, 298.15 K, bond dissociation enthalpies in kJ/mol, ±2 kJ/mol)**

CS(=O)(=O)c1nc(Br)cs1 + C -> CBr + CS(=O)(=O)c1nccs1
Broken: Br-C in CS(=O)(=O)c1nc(Br)cs1 338.6, C-H in C 438.0
Formed: Br-C in CBr 293.5, C-H in CS(=O)(=O)c1nccs1 478.2
ΔH = 776.6 - 771.7 = 4.9 kJ/mol

CC(C)C(C)CC(=O)O + C -> CC + CC(C)CCC(=O)O
Broken: C-C in CC(C)C(C)CC(=O)O 367.4, C-H in C 438.0
Formed: C-C in CC 376.5, C-H in CC(C)CCC(=O)O 416.7
ΔH = 805.4 - 793.2 = 12.2 kJ/mol

NC(=O)CNc1cccc(C(F)(F)F)c1 + CCl -> CNc1cccc(C(F)(F)F)c1 + NC(=O)CCl
Broken: N-C in NC(=O)CNc1cccc(C(F)(F)F)c1 303.9, C-Cl in CCl 349.7
Formed: N-C in CNc1cccc(C(F)(F)F)c1 308.7, C-Cl in NC(=O)CCl 335.7
ΔH = 653.6 - 644.4 = 9.2 kJ/mol